# Geometry and vibrations, calculated (gas phase, Å, at the energy minimum)

## O/N=C/[C@@]12CSCS[C@@H]1N[C@@H](/N=C/OCCc1nnc[nH]1)C2, C12H18N6O2S2

Harmonic vibrations (cm^-1): 17, 35, 44, 59, 69, 75, 95, 116, 132, 144, 164, 194, 216, 224, 239, 245, 265, 312, 318, 323, 340, 363, 378, 412, 418, 445, 465, 496, 523, 553, 638, 647, 661, 682, 690, 702, 739, 757, 775, 780, 808, 824, 835, 846, 874, 895, 911, 927, 942, 956, 964, 979, 985, 1008, 1024, 1029, 1033, 1057, 1062, 1094, 1101, 1122, 1137, 1142, 1149, 1169, 1219, 1223, 1224, 1252, 1263, 1280, 1287, 1291, 1293, 1310, 1321, 1340, 1346, 1366, 1380, 1405, 1424, 1428, 1430, 1449, 1453, 1455, 1463, 1484, 1486, 1496, 1535, 1594, 1701, 1703, 3032, 3037, 3052, 3061, 3062, 3066, 3070, 3086, 3095, 3111, 3117, 3127, 3138, 3156, 3274, 3539, 3541, 3828
Zero-point energy: 200.0 kcal/mol
Entropy at 298.15 K (vibrations below 60 cm^-1 counted as 60): 625.2 J/(mol K)
Rotational constants (GHz): 0.438, 0.153, 0.129

40
O/N=C/[C@@]12CSCS[C@@H]1N[C@@H](/N=C/OCCc1nnc[nH]1)C2
H -4.33 -0.12 -3.29
S -3.32 -1.73 -1.90
H 4.32 -1.31 0.20
H -1.07 -3.22 -0.57
N 2.43 2.36 0.41
C 3.12 3.17 1.26
N -0.58 1.15 -1.35
N 0.59 -1.70 0.66
C -3.50 0.27 0.23
O 2.76 -1.52 1.43
H 1.58 2.55 -0.10
C 3.17 1.21 0.35
S -4.18 1.08 -1.24
C -3.57 -0.07 -2.52
N -1.56 -2.50 -0.06
H -2.65 0.30 -2.94
H 0.41 2.43 -2.31
H -0.79 -2.75 1.86
H -0.94 -0.05 2.01
H -1.04 -1.11 -1.59
N 4.23 1.32 1.11
H 3.28 0.13 -1.47
H 1.72 0.04 -0.66
H 1.25 -2.03 2.62
H -3.60 1.01 1.03
H -2.41 -1.04 2.04
C -1.55 -0.75 1.44
C 1.46 -1.76 1.58
H 2.90 -2.09 -0.55
N 4.20 2.58 1.69
C 3.24 -1.28 0.10
C -1.22 1.05 -0.26
C -1.85 -1.35 -0.90
C -0.78 -2.01 1.06
C -2.04 -0.16 0.09
H -1.23 1.88 0.45
C 2.79 0.05 -0.49
H -4.10 -0.60 0.48
O 0.08 2.41 -1.41
H 2.81 4.16 1.52

## O/N=C/[C@@]12CSCS[C@@H]1N[C@H](/N=C\OCCc1nnc[nH]1)C2, C12H18N6O2S2

Harmonic vibrations (cm^-1): 18, 26, 32, 49, 75, 86, 101, 108, 135, 139, 145, 169, 174, 233, 250, 257, 296, 302, 304, 332, 342, 352, 377, 408, 412, 440, 476, 511, 520, 580, 645, 671, 681, 682, 690, 732, 739, 755, 769, 788, 821, 838, 846, 863, 892, 909, 919, 936, 958, 958, 971, 973, 986, 1002, 1025, 1028, 1041, 1072, 1084, 1094, 1098, 1121, 1150, 1154, 1155, 1183, 1198, 1209, 1237, 1241, 1255, 1270, 1274, 1281, 1288, 1300, 1324, 1335, 1354, 1365, 1381, 1394, 1416, 1426, 1437, 1444, 1448, 1462, 1471, 1473, 1494, 1519, 1536, 1590, 1693, 1703, 3042, 3043, 3044, 3047, 3049, 3056, 3080, 3101, 3103, 3124, 3127, 3130, 3134, 3143, 3268, 3368, 3466, 3842
Zero-point energy: 199.9 kcal/mol
Entropy at 298.15 K (vibrations below 60 cm^-1 counted as 60): 625.6 J/(mol K)
Rotational constants (GHz): 0.398, 0.145, 0.128

40
O/N=C/[C@@]12CSCS[C@@H]1N[C@H](/N=C\OCCc1nnc[nH]1)C2
H 0.46 2.58 -0.42
H -1.39 2.00 -2.16
S -0.76 0.98 2.61
O -4.99 3.12 0.38
H 2.37 -0.34 -2.75
C -0.58 0.16 -1.31
H 1.17 -1.77 3.09
H 2.28 -3.04 -2.94
S -0.03 3.74 1.62
N 0.63 0.48 -2.05
N -0.24 -0.03 0.13
C -1.62 1.30 -1.36
N -3.91 2.47 -0.23
C -2.85 2.60 0.47
C -0.44 3.01 0.02
H 3.21 -2.22 -1.66
O 1.20 -1.73 -1.77
H -0.73 3.84 -0.62
H -2.86 3.17 1.39
H -1.02 -0.76 -1.68
C -1.23 0.73 0.89
H 0.96 -4.23 -1.20
N 2.54 -3.32 2.58
H -2.14 0.12 0.97
H 0.82 2.50 3.44
N 1.21 -2.45 1.06
H -5.70 2.96 -0.24
C 1.94 -3.82 -0.95
C 1.43 -0.48 -2.22
C 1.99 -3.41 0.48
C 2.26 -2.69 -1.91
H 0.55 -1.80 0.62
C 1.60 -2.44 2.36
H 2.68 -4.61 -1.08
H -2.62 0.90 -1.53
N 2.79 -3.94 1.37
H 1.40 1.83 1.91
H 0.67 0.41 0.26
C 0.53 2.23 2.42
C -1.57 1.97 0.03